Calculated tautomers (isolated molecules, 298.15 K, ±1.5 kJ/mol)

tautomer A: tautomer B | ΔH (A to B) (kJ/mol) | ΔG (A to B) (kJ/mol)
OCC=C(O)SCBr: O=C(CCO)SCBr | -73.1 | -72.3